**Reaction energies, computed (isolated molecules, 298.15 K, ±0.02 to 0.05 eV)**

reaction: type, heat of reaction (eV), Gibbs energy of reaction (eV), log10 K
- N=C(CC(F)F)OCOC(F)(F)F + [H][H] = NC(CC(F)F)OCOC(F)(F)F: hydrogenation of the C=N bond, -0.703, -0.334, 5.7
- N=C(CC(F)F)OCOC(F)(F)F + ClCl = N=C(CC(F)F)OC(Cl)OC(F)(F)F + Cl: chlorination of a saturated carbon, -1.131, -1.104, 18.7
- N=C(CC(F)F)OCOC(F)(F)F + ClCl = N=C(CC(F)(F)Cl)OCOC(F)(F)F + Cl: chlorination of a saturated carbon, -1.206, -1.161, 19.6
- N=C(CC(F)F)OCOC(F)(F)F + C = CC(=N)OCOC(F)(F)F + CC(F)F: exchange of groups with methane, -0.007, -0.136, 2.3
- N=C(CC(F)F)OCOC(F)(F)F + C = CCC(F)F + N=COCOC(F)(F)F: exchange of groups with methane, 0.289, 0.164, -2.8
- N=C(CC(N)=O)OCCl + O = N + N=C(CC(=O)O)OCCl: hydrolysis of the C(=O)-N bond, 0.107, 0.112, -1.9
- N=C(CC(N)=O)OCCl + ClCl = N=C(OCCl)C(Cl)C(N)=O + Cl: chlorination of a saturated carbon, -0.991, -0.965, 16.3
- N=C(CC(N)=O)OCCl + C = CCC(N)=O + N=COCCl: exchange of groups with methane, 0.440, 0.322, -5.4
- N=C(CC(N)=O)OCCl + [H][H] = NC(=O)CC(N)OCCl: hydrogenation of the C=N bond, -0.767, -0.394, 6.7
- N=C(CC(N)=O)OCCl + C = CCC(=N)OCCl + NC=O: exchange of groups with methane, 0.384, 0.270, -4.6
- N=C(CC(N)=O)OCCl + ClCl = N=C(CC(N)=O)OC(Cl)Cl + Cl: chlorination of a saturated carbon, -1.135, -1.110, 18.8
- N=C(CC(N)=O)OCCl + O = N=C(CC(N)=O)OCO + Cl: exchange of chlorine for hydroxyl, -0.170, -0.117, 2.0
- N=C(CC(N)=O)OCOC(F)(F)F + O = N + N=C(CC(=O)O)OCOC(F)(F)F: hydrolysis of the C(=O)-N bond, 0.122, 0.122, -2.1
- N=C(CC(N)=O)OCOC(F)(F)F + C = CCC(=N)OCOC(F)(F)F + NC=O: exchange of groups with methane, 0.338, 0.222, -3.8
- N=C(CC(N)=O)OCOC(F)(F)F + ClCl = N=C(OCOC(F)(F)F)C(Cl)C(N)=O + Cl: chlorination of a saturated carbon, -1.046, -1.017, 17.2
- N=C(CC(N)=O)OCOC(F)(F)F + C = CCC(N)=O + N=COCOC(F)(F)F: exchange of groups with methane, 0.371, 0.213, -3.6
- N=C(CC(N)=O)OCOC(F)(F)F + ClCl = N=C(CC(N)=O)OC(Cl)OC(F)(F)F + Cl: chlorination of a saturated carbon, -1.172, -1.164, 19.7
- N=C(CC(N)=O)OCOC(F)(F)F + [H][H] = NC(=O)CC(N)OCOC(F)(F)F: hydrogenation of the C=N bond, -0.800, -0.441, 7.5
- N=C(CC(N)=O)OCc1ccc(F)cc1 + [H][H] = NC(=O)CC(N)OCc1ccc(F)cc1: hydrogenation of the C=N bond, -0.612, -0.222, 3.8
- N=C(CC(N)=O)OCc1ccc(F)cc1 + C = CC(=N)OCc1ccc(F)cc1 + CC(N)=O: exchange of groups with methane, 0.087, -0.074, 1.2
- N=C(CC(N)=O)OCc1ccc(F)cc1 + ClCl = N=C(CC(N)=O)OCc1ccc(F)cc1Cl + Cl: chlorination of the aromatic ring, -1.278, -1.230, 20.8
- N=C(CC(N)=O)OCc1ccc(F)cc1 + C = CCC(N)=O + N=COCc1ccc(F)cc1: exchange of groups with methane, 0.349, 0.210, -3.6
- N=C(CC(N)=O)OCc1ccc(F)cc1 + O = N + N=C(CC(=O)O)OCc1ccc(F)cc1: hydrolysis of the C(=O)-N bond, 0.138, 0.139, -2.4
- N=C(CC(N)=O)OCc1ccc(F)cc1 + ClCl = N=C(CC(N)=O)OC(Cl)c1ccc(F)cc1 + Cl: chlorination of a saturated carbon, -1.240, -1.212, 20.5
- N=C(CC(N)=O)OCc1ccc(F)cc1 + ClCl = N=C(OCc1ccc(F)cc1)C(Cl)C(N)=O + Cl: chlorination of a saturated carbon, -1.040, -0.980, 16.6
- N=C(CC(N)=O)OCc1ccc(F)cc1 + ClCl = N=C(CC(N)=O)OCc1ccc(F)c(Cl)c1 + Cl: chlorination of the aromatic ring, -1.149, -1.098, 18.6
- N=C(CC1CCC1)OCBr + Cl = N=C(CC1CCC1)OCCl + Br: exchange of bromine for chlorine, 0.056, 0.053, -0.9
- N=C(CC1CCC1)OCBr + [H][H] = CCCCCC(=N)OCBr: opening of the four-membered ring with hydrogen, -1.458, -1.157, 19.6
- N=C(CC1CCC1)OCBr + N = N=C(CC1CCC1)OCN + Br: exchange of bromine for amino, -0.137, -0.110, 1.9
- N=C(CC1CCC1)OCBr + C = CCC1CCC1 + N=COCBr: exchange of groups with methane, 0.394, 0.299, -5.0
- N=C(CC1CCC1)OCBr + [H][H] = NC(CC1CCC1)OCBr: hydrogenation of the C=N bond, -0.777, -0.389, 6.6
- N=C(CC1CCC1)OCBr + [H][H] = CCC(C)CC(=N)OCBr: opening of the four-membered ring with hydrogen, -1.527, -1.204, 20.3
- N=C(CC1CCC1)OCBr + C = CC(=N)OCBr + CC1CCC1: exchange of groups with methane, 0.120, 0.014, -0.2
- N=C(CC1CCC1)OCBr + ClCl = N=C(CC1CCC1)OC(Cl)Br + Cl: chlorination of a saturated carbon, -1.194, -1.143, 19.3
- N=C(CC1CCC1)OCC(=O)O + C = CCOC(=N)CC1CCC1 + O=CO: exchange of groups with methane, 0.284, 0.151, -2.6
- N=C(CC1CCC1)OCC(=O)O = COC(=N)CC1CCC1 + O=C=O: loss of carbon dioxide, -0.272, -0.775, 13.1
- N=C(CC1CCC1)OCC(=O)O + ClCl = N=C(CC1CC(Cl)C1)OCC(=O)O + Cl: chlorination of a saturated carbon, -1.384, -1.372, 23.2
- N=C(CC1CCC1)OCC(=O)O + CN = CNC(=O)COC(=N)CC1CCC1 + O: condensation of the acid with methylamine, -0.346, -0.361, 6.1
- N=C(CC1CCC1)OCC(=O)O + ClCl = N=C(OCC(=O)O)C(Cl)C1CCC1 + Cl: chlorination of a saturated carbon, -1.301, -1.277, 21.6
- N=C(CC1CCC1)OCC(=O)O + [H][H] = CCCCCC(=N)OCC(=O)O: opening of the four-membered ring with hydrogen, -1.503, -1.207, 20.4
- N=C(CC1CCC1)OCC(=O)O + [H][H] = CCC(C)CC(=N)OCC(=O)O: opening of the four-membered ring with hydrogen, -1.515, -1.221, 20.6
- N=C(CC1CCC1)OCC(=O)O + [H][H] = NC(CC1CCC1)OCC(=O)O: hydrogenation of the C=N bond, -0.587, -0.234, 3.9
- N=C(CC1CCC1)OCc1ccco1 + [H][H] = CCCCCC(=N)OCc1ccco1: opening of the four-membered ring with hydrogen, -1.447, -1.116, 18.9
- N=C(CC1CCC1)OCc1ccco1 + O[N+](=O)[O-] = N=C(CC1CCC1)OCc1cc([N+](=O)[O-])co1 + O: nitration of the aromatic ring with nitric acid, -1.163, -1.105, 18.7
- N=C(CC1CCC1)OCc1ccco1 + ClCl = N=C(CC1CCC1)OC(Cl)c1ccco1 + Cl: chlorination of a saturated carbon, -1.198, -1.175, 19.9
- N=C(CC1CCC1)OCc1ccco1 + [H][H] = NC(CC1CCC1)OCc1ccco1: hydrogenation of the C=N bond, -0.507, -0.140, 2.4
- N=C(CC1CCC1)OCc1ccco1 + O[N+](=O)[O-] = N=C(CC1CCC1)OCc1ccc([N+](=O)[O-])o1 + O: nitration of the aromatic ring with nitric acid, -1.088, -1.011, 17.1
- N=C(CC1CCC1)OCc1ccco1 + ClCl = N=C(CC1CCC1)OCc1ccc(Cl)o1 + Cl: chlorination of the aromatic ring, -1.132, -1.108, 18.7
- N=C(CC1CCC1)OCc1ccco1 + C = COC(=N)CC1CCC1 + Cc1ccco1: exchange of groups with methane, 0.180, 0.047, -0.8
- N=C(CC1CCC1)OCc1ccco1 + C = CC(=N)OCc1ccco1 + CC1CCC1: exchange of groups with methane, 0.142, 0.010, -0.2
- N=C(CC=O)OCO + [H][H] = NC(CC=O)OCO: hydrogenation of the C=N bond, -0.551, -0.157, 2.7
- N=C(CC=O)OCO + C = CC(=N)OCO + CC=O: exchange of groups with methane, 0.006, -0.091, 1.5
- N=C(CC=O)OCO + ClCl = N=C(OCO)C(Cl)C=O + Cl: chlorination of a saturated carbon, -1.084, -1.067, 18.0
- N=C(CC=O)OCO + ClCl = N=C(CC=O)OC(O)Cl + Cl: chlorination of a saturated carbon, -1.226, -1.222, 20.7
- N=C(CC=O)OCO + NO = N=C(CC=NO)OCO + O: oxime formation, -0.565, -0.504, 8.5
- N=C(CC=O)OCO + [H][H] = N=C(CCO)OCO: hydrogenation of the C=O bond, -0.810, -0.414, 7.0
- N=C(CC=O)OCO + CN = CN=CCC(=N)OCO + O: imine formation with methylamine, -0.239, -0.183, 3.1
- N=C(CC=O)OCO + CO = COC(O)CC(=N)OCO: addition of methanol to the carbonyl group, -0.494, 0.074, -1.3
- N=C(CCCO)OCC(F)F + [H][H] = NC(CCCO)OCC(F)F: hydrogenation of the C=N bond, -0.499, -0.157, 2.7
- N=C(CCCO)OCC(F)F = C=CCC(=N)OCC(F)F + O: loss of water, 0.397, -0.127, 2.1
- N=C(CCCO)OCC(F)F + C = CCC(=N)OCC(F)F + CCO: exchange of groups with methane, 0.162, 0.023, -0.4
- N=C(CCCO)OCC(F)F + ClCl = N=C(CC(Cl)CO)OCC(F)F + Cl: chlorination of a saturated carbon, -1.337, -1.323, 22.4
- N=C(CCCO)OCC(F)F = N=C(CCC=O)OCC(F)F + [H][H]: loss of hydrogen from the alcohol, 0.744, 0.349, -5.9
- N=C(CCCO)OCC(F)F + C = CC(F)F + COC(=N)CCCO: exchange of groups with methane, 0.088, -0.046, 0.8
- N=C(CCCO)OCC(F)F + ClCl = N=C(CCCO)OCC(F)(F)Cl + Cl: chlorination of a saturated carbon, -1.259, -1.246, 21.1
- N=C(CCCO)OCC1CCC1 = N=C(CCC=O)OCC1CCC1 + [H][H]: loss of hydrogen from the alcohol, 0.719, 0.332, -5.6
- N=C(CCCO)OCC1CCC1 + [H][H] = CCC(C)COC(=N)CCCO: opening of the four-membered ring with hydrogen, -1.530, -1.211, 20.5
- N=C(CCCO)OCC1CCC1 + C = CCCC(=N)OCC1CCC1 + CO: exchange of groups with methane, 0.237, 0.152, -2.6
- N=C(CCCO)OCC1CCC1 + ClCl = N=C(CCCO)OCC1CC(Cl)C1 + Cl: chlorination of a saturated carbon, -1.445, -1.401, 23.7
- N=C(CCCO)OCC1CCC1 + [H][H] = CCCCCOC(=N)CCCO: opening of the four-membered ring with hydrogen, -1.472, -1.165, 19.7
- N=C(CCCO)OCC1CCC1 + C = CCCCO + N=COCC1CCC1: exchange of groups with methane, 0.371, 0.261, -4.4
- N=C(CCCO)OCC1CCC1 = C=CCC(=N)OCC1CCC1 + O: loss of water, 0.361, -0.136, 2.3
- N=C(CCCO)OCC1CCC1 + ClCl = N=C(CC(Cl)CO)OCC1CCC1 + Cl: chlorination of a saturated carbon, -1.360, -1.314, 22.2
- N=C(CCCl)OCCc1ccccc1 + O[N+](=O)[O-] = N=C(CCCl)OCCc1ccccc1[N+](=O)[O-] + O: nitration of the aromatic ring with nitric acid, -1.159, -1.096, 18.5
- N=C(CCCl)OCCc1ccccc1 = C=CC(=N)OCCc1ccccc1 + Cl: loss of hydrogen chloride, 0.635, 0.149, -2.5
- N=C(CCCl)OCCc1ccccc1 + [H][H] = NC(CCCl)OCCc1ccccc1: hydrogenation of the C=N bond, -0.595, -0.253, 4.3
- N=C(CCCl)OCCc1ccccc1 + C = CCC(=N)OCCc1ccccc1 + CCl: exchange of groups with methane, 0.225, 0.124, -2.1
- N=C(CCCl)OCCc1ccccc1 + ClCl = N=C(CCCl)OCC(Cl)c1ccccc1 + Cl: chlorination of a saturated carbon, -1.235, -1.213, 20.5
- N=C(CCCl)OCCc1ccccc1 + ClCl = N=C(CCCl)OCCc1cccc(Cl)c1 + Cl: chlorination of the aromatic ring, -1.270, -1.238, 20.9
- N=C(CCCl)OCCc1ccccc1 + C = CCc1ccccc1 + COC(=N)CCCl: exchange of groups with methane, 0.293, 0.132, -2.2
- N=C(CCCl)OCCc1ccccc1 + ClCl = N=C(CCCl)OCCc1ccc(Cl)cc1 + Cl: chlorination of the aromatic ring, -1.286, -1.258, 21.3
- N=C(CCN)OCc1ccc(C(F)(F)F)cc1 + [H][H] = NCCC(N)OCc1ccc(C(F)(F)F)cc1: hydrogenation of the C=N bond, -0.521, -0.154, 2.6
- N=C(CCN)OCc1ccc(C(F)(F)F)cc1 + O[N+](=O)[O-] = N=C(CCN)OCc1ccc(C(F)(F)F)c([N+](=O)[O-])c1 + O: nitration of the aromatic ring with nitric acid, -0.975, -0.910, 15.4
- N=C(CCN)OCc1ccc(C(F)(F)F)cc1 + O[N+](=O)[O-] = N=C(CCN)OCc1ccc(C(F)(F)F)cc1[N+](=O)[O-] + O: nitration of the aromatic ring with nitric acid, -1.110, -1.028, 17.4
- N=C(CCN)OCc1ccc(C(F)(F)F)cc1 + C = Cc1ccc(COC(=N)CCN)cc1 + FC(F)F: exchange of groups with methane, 0.262, 0.128, -2.2
- N=C(CCN)OCc1ccc(C(F)(F)F)cc1 + C = CCCN + N=COCc1ccc(C(F)(F)F)cc1: exchange of groups with methane, 0.410, 0.264, -4.5
- N=C(CCN)OCc1ccc(C(F)(F)F)cc1 + ClCl = N=C(CCN)OCc1ccc(C(F)(F)F)cc1Cl + Cl: chlorination of the aromatic ring, -1.247, -1.213, 20.5
- N=C(CCN)OCc1ccc(C(F)(F)F)cc1 + ClCl = N=C(OCc1ccc(C(F)(F)F)cc1)C(Cl)CN + Cl: chlorination of a saturated carbon, -1.259, -1.222, 20.6
- N=C(CCN)OCc1ccc(C(F)(F)F)cc1 + ClCl = N=C(CCN)OCc1ccc(C(F)(F)F)c(Cl)c1 + Cl: chlorination of the aromatic ring, -1.076, -1.042, 17.6